Bond lengths and angles, calculated (gas phase, atoms numbered as in the SMILES, hydrogens last):

COBCc1ccncc1

bond: length (Å)
C1-O2: 1.422
O2-B3: 1.343
B3-C4: 1.577
C4-C5: 1.504
C5:C6: 1.393
C6:C7: 1.389
C7:N8: 1.335
N8:C9: 1.336
C9:C10: 1.389
C10:C5: 1.394
C1-H11: 1.087
C1-H12: 1.089
C1-H13: 1.087
B3-H14: 1.199
C4-H15: 1.090
C4-H16: 1.091
C6-H17: 1.082
C7-H18: 1.083
C9-H19: 1.083
C10-H20: 1.082

angle: value (degrees)
C1-O2-B3: 121.3
O2-B3-C4: 118.6
B3-C4-C5: 108.2
C4-C5-C6: 122.0
C4-C5-C10: 121.2
C6-C5-C10: 116.7
C5-C6-C7: 119.5
C6-C7-N8: 124.0
C7-N8-C9: 116.3
N8-C9-C10: 124.0
C9-C10-C5: 119.5

COC(=O)BCP(C)C

bond: length (Å)
C1-O2: 1.436
O2-C3: 1.345
C3=O4: 1.213
C3-B5: 1.585
B5-C6: 1.537
C6-P7: 1.886
P7-C8: 1.835
P7-C9: 1.846
C1-H10: 1.086
C1-H11: 1.083
C1-H12: 1.087
B5-H13: 1.190
C6-H14: 1.090
C6-H15: 1.088
C8-H16: 1.090
C8-H17: 1.090
C8-H18: 1.088
C9-H19: 1.089
C9-H20: 1.090
C9-H21: 1.091

angle: value (degrees)
C1-O2-C3: 115.0
O2-C3-O4: 122.8
O2-C3-B5: 113.7
O4-C3-B5: 123.5
C3-B5-C6: 122.5
B5-C6-P7: 108.9
C6-P7-C8: 101.2
C6-P7-C9: 104.1
C8-P7-C9: 99.0